## Bond strengths (calculated, gas phase, 298.15 K, some bonds left out, machine-learned potential, ±2 kJ/mol)

### CC(=O)N(C)C[N+](=O)[O-]

bond,radicals formed,bond dissociation enthalpy (kJ/mol)
C-H,[CH2]C(=O)N(C)C[N+](=O)[O-] + hydrogen atom ([H]),414.1
C-H,[CH2]N(C[N+](=O)[O-])C(C)=O + hydrogen atom ([H]),397.4
C-N,acetyl radical (C[C]=O) + C[N]C[N+](=O)[O-],394.7
C-H,CC(=O)N(C)[CH][N+](=O)[O-] + hydrogen atom ([H]),389.6
C-N,CC(=O)[N]C[N+](=O)[O-] + methyl radical ([CH3]),387.0
C-N,C[N]C(C)=O + [CH2][N+](=O)[O-],383.1
C-C,methyl radical ([CH3]) + CN([C]=O)C[N+](=O)[O-],371.0
C-N,[CH2]N(C)C(C)=O + O=[N+][O-],228.1

### CC(=O)N(C)C[SiH3]

bond,radicals formed,bond dissociation enthalpy (kJ/mol)
C-H,[CH2]C(=O)N(C)C[SiH3] + hydrogen atom ([H]),413.8
Si-H,CC(=O)N(C)C[SiH2] + hydrogen atom ([H]),385.7
C-H,[CH2]N(C[SiH3])C(C)=O + hydrogen atom ([H]),382.6
C-N,acetyl radical (C[C]=O) + C[N]C[SiH3],364.6
C-H,CC(=O)N(C)[CH][SiH3] + hydrogen atom ([H]),361.6
C-C,methyl radical ([CH3]) + CN([C]=O)C[SiH3],360.8
C-N,C[N]C(C)=O + [CH2][SiH3],351.3
C-N,CC(=O)[N]C[SiH3] + methyl radical ([CH3]),350.2
C-Si,[CH2]N(C)C(C)=O + [SiH3],312.9

### CCC(=O)N(C)CC#N

bond,radicals formed,bond dissociation enthalpy (kJ/mol)
C-C,[CH2]N(C)C(=O)CC + [C]#N,457.8
C-H,[CH2]CC(=O)N(C)CC#N + hydrogen atom ([H]),426.8
C-H,C[CH]C(=O)N(C)CC#N + hydrogen atom ([H]),394.6
C-H,[CH2]N(CC#N)C(=O)CC + hydrogen atom ([H]),391.5
C-N,CC[C]=O + C[N]CC#N,380.4
C-N,CCC(=O)[N]CC#N + methyl radical ([CH3]),379.1
C-C,methyl radical ([CH3]) + [CH2]C(=O)N(C)CC#N,364.9
C-C,ethyl radical ([CH2]C) + CN([C]=O)CC#N,363.2
C-H,CCC(=O)N(C)[CH]C#N + hydrogen atom ([H]),356.5
C-N,CCC(=O)[N]C + [CH2]C#N,334.5

### CCC(=O)N(C)CCN

bond,radicals formed,bond dissociation enthalpy (kJ/mol)
C-H,[CH2]CC(=O)N(C)CCN + hydrogen atom ([H]),425.5
N-H,CCC(=O)N(C)CC[NH] + hydrogen atom ([H]),416.8
C-H,CCC(=O)N(C)[CH]CN + hydrogen atom ([H]),396.7
C-H,C[CH]C(=O)N(C)CCN + hydrogen atom ([H]),394.8
C-H,[CH2]N(CCN)C(=O)CC + hydrogen atom ([H]),386.3
C-N,CCC(=O)[N]C + [CH2]CN,380.1
C-H,CCC(=O)N(C)C[CH]N + hydrogen atom ([H]),378.1
C-N,CC[C]=O + C[N]CCN,376.0
C-N,CCC(=O)[N]CCN + methyl radical ([CH3]),368.5
C-N,[CH2]CN(C)C(=O)CC + amino radical ([NH2]),365.9
C-C,methyl radical ([CH3]) + [CH2]C(=O)N(C)CCN,365.3
C-C,ethyl radical ([CH2]C) + CN([C]=O)CCN,357.0
C-C,[CH2]N(C)C(=O)CC + [CH2]N,314.3

### CCC(=O)N(C)CCO

bond,radicals formed,bond dissociation enthalpy (kJ/mol)
O-H,CCC(=O)N(C)CC[O] + hydrogen atom ([H]),438.7
C-H,[CH2]CC(=O)N(C)CCO + hydrogen atom ([H]),422.8
C-O,[CH2]CN(C)C(=O)CC + hydroxyl radical ([OH]),402.0
C-H,CCC(=O)N(C)[CH]CO + hydrogen atom ([H]),394.9
C-H,CCC(=O)N(C)C[CH]O + hydrogen atom ([H]),384.5
C-H,[CH2]N(CCO)C(=O)CC + hydrogen atom ([H]),381.8
C-N,CCC(=O)[N]C + [CH2]CO,380.1
C-N,CC[C]=O + C[N]CCO,373.5
C-N,CCC(=O)[N]CCO + methyl radical ([CH3]),365.5
C-C,methyl radical ([CH3]) + [CH2]C(=O)N(C)CCO,359.8
C-C,ethyl radical ([CH2]C) + CN([C]=O)CCO,358.8
C-C,[CH2]N(C)C(=O)CC + [CH2]O,332.5

### CCC(=O)N(C)CCl

bond,radicals formed,bond dissociation enthalpy (kJ/mol)
C-H,[CH2]CC(=O)N(C)CCl + hydrogen atom ([H]),426.6
C-H,CCC(=O)N(C)[CH]Cl + hydrogen atom ([H]),400.0
C-H,[CH2]N(CCl)C(=O)CC + hydrogen atom ([H]),396.6
C-H,C[CH]C(=O)N(C)CCl + hydrogen atom ([H]),394.5
C-N,CC[C]=O + C[N]CCl,385.0
C-N,CCC(=O)[N]CCl + methyl radical ([CH3]),384.7
C-N,CCC(=O)[N]C + [CH2]Cl,377.0
C-C,methyl radical ([CH3]) + [CH2]C(=O)N(C)CCl,364.5
C-C,ethyl radical ([CH2]C) + CN([C]=O)CCl,363.2
C-Cl,[CH2]N(C)C(=O)CC + chlorine atom ([Cl]),326.7